Tautomeric equilibria, computed (isolated molecules, 298.15 K, from a machine-learned potential, ±0.03 eV)

tautomer A	tautomer B	ΔH (A to B) (eV)	ΔG (A to B) (eV)	B at equilibrium (%)
CC(C)(C)c1nc(C(O)C2CCC2)c[nH]1	CC(C)(C)c1ncc(C(O)C2CCC2)[nH]1	0.051	0.036	20